# Deprotonation enthalpy by substituent, calculated (gas phase, 298.15 K, machine-learned potential, ±3 kJ/mol)

| substituent | molecule | product | deprotonation enthalpy (kJ/mol) |
| --- | --- | --- | --- |
| mercapto | NC(CCO)C(=O)NCS | NC(CCO)C(=O)[N-]CS | 1428.0 |
| hydroxy | NC(CCO)C(=O)NCO | NC(CCO)C(=O)[N-]CO | 1428.8 |
| dihydroxyboryl | NC(CCO)C(=O)NCB(O)O | NC(CCO)C(=O)[N-]CB(O)O | 1429.8 |
| phenoxy | NC(CCO)C(=O)NCOc1ccccc1 | NC(CCO)C(=O)[N-]COc1ccccc1 | 1439.9 |
| phenyl | NC(CCO)C(=O)NCc1ccccc1 | NC(CCO)C(=O)[N-]Cc1ccccc1 | 1447.8 |
| H | CNC(=O)C(N)CCO | C[N-]C(=O)C(N)CCO | 1462.4 |